Calculated positions (Å) and forces (eV/Å, ±0.009), distorted molecules. Atoms in the order of the SMILES, hydrogens last

# CC#C[C@H]1C[C@H]1/C=C/[C@@H]1CO1

Energy above the relaxed shape: 2.10 eV

23
positions, forces
C 3.75 -0.25 1.66 -1.69 6.30 -1.90
C 2.31 -0.21 1.85 -3.67 0.65 1.14
C 1.08 -0.10 2.09 2.46 -0.89 -0.73
C -0.41 -0.16 2.30 5.66 2.32 -3.82
C -1.07 1.07 2.11 -1.25 2.92 -0.87
C -1.27 -0.03 1.09 -0.98 0.11 0.71
C -0.70 0.15 -0.21 -3.61 -2.72 -4.89
C -1.39 -0.35 -1.41 1.57 1.18 7.16
C -0.78 -0.18 -2.64 -0.20 0.04 -4.85
C -1.70 -0.05 -3.83 5.07 -1.16 -0.27
O -0.87 -1.31 -3.61 -0.96 1.69 0.70
H 4.32 0.43 2.31 -0.45 -0.26 -0.05
H 3.97 0.09 0.60 -0.10 -0.38 0.95
H 4.07 -1.15 1.76 2.23 -5.85 0.69
H -0.62 -0.81 2.96 -1.95 -4.10 4.53
H -0.51 1.93 1.72 0.10 -0.46 0.33
H -1.89 1.39 2.69 -0.69 -0.06 0.59
H -2.23 -0.55 1.21 0.33 0.08 -0.39
H 0.22 0.63 -0.34 0.97 0.47 0.01
H -2.34 -0.88 -1.33 0.30 0.16 0.03
H 0.14 0.35 -2.74 0.41 0.13 0.29
H -1.34 0.43 -4.73 -0.23 0.26 0.26
H -2.68 -0.20 -3.70 -3.30 -0.43 0.41

# COP(=O)(OC)c1cccc(CCN)c1

Energy above the relaxed shape: 7.99 eV

31
positions, forces
C -3.87 -0.15 0.05 -2.03 -1.04 7.58
O -2.72 -0.05 1.07 -12.25 -13.42 -1.19
P -1.84 0.95 1.13 10.24 19.15 -2.27
O -2.44 2.40 0.98 1.08 -4.21 0.53
O -0.89 0.90 2.37 -0.58 -1.84 0.67
C -1.61 0.99 3.63 2.35 4.49 -0.62
C -0.60 0.78 -0.20 -3.33 9.78 -0.31
C -0.22 1.96 -1.11 3.70 -8.19 -0.58
C 0.71 1.65 -2.18 -2.19 -1.66 3.89
C 1.29 0.33 -2.20 0.00 1.68 -0.57
C 1.00 -0.65 -1.25 1.93 1.33 -3.02
C 1.78 -1.95 -1.44 -1.23 -0.20 6.68
C 3.06 -2.11 -0.42 -9.17 19.55 1.68
N 4.03 -0.91 -0.84 -0.47 -4.22 0.16
C 0.02 -0.28 -0.34 4.33 -12.39 1.85
H -4.45 0.74 0.23 -0.22 0.22 -0.02
H -4.41 -1.09 0.35 0.75 1.26 -0.61
H -3.43 -0.15 -0.80 2.74 -0.29 -5.84
H -2.34 0.28 3.78 -1.45 -1.10 0.10
H -1.88 2.12 3.64 -0.69 -1.97 0.32
H -0.81 0.96 4.32 0.28 -0.59 0.89
H -0.82 2.70 -1.18 -3.54 5.16 0.09
H 0.80 2.36 -2.94 0.59 0.79 -1.07
H 1.97 0.16 -3.01 0.19 -0.34 -0.01
H 2.22 -2.13 -2.32 0.92 -0.28 -3.91
H 1.11 -2.76 -1.10 0.32 0.04 -0.67
H 2.56 -1.89 0.64 1.39 -0.69 -1.83
H 3.39 -2.89 -0.50 7.17 -14.95 -1.54
H 3.66 -0.02 -0.71 -1.78 1.46 0.07
H 4.72 -0.91 -0.13 1.33 -0.28 0.70
H -0.12 -1.29 0.36 -0.38 2.73 -1.16

# N#CC1=CCC[C@H]1B(O)O

Energy above the relaxed shape: 0.26 eV

18
positions, forces
N -1.95 2.40 -1.71 -0.61 1.48 -1.23
C -1.61 1.57 -1.01 0.43 -1.25 1.02
C -1.05 0.57 -0.18 1.07 -0.24 1.03
C -1.64 -0.53 0.30 -2.19 -0.41 -0.96
C -0.70 -1.43 1.04 -0.60 0.94 1.13
C 0.44 -0.46 1.36 1.16 -0.53 -0.77
C 0.43 0.61 0.26 -0.03 -1.06 -2.13
B 1.38 0.36 -1.08 -0.90 -0.32 2.59
O 1.23 1.04 -2.20 -0.32 0.90 -1.32
O 2.36 -0.55 -1.07 1.10 -1.02 0.04
H -2.70 -0.78 0.06 1.20 0.19 0.33
H -1.16 -1.82 1.96 0.10 -0.06 -0.29
H -0.44 -2.26 0.41 0.35 -0.44 -0.33
H 0.30 0.04 2.30 -0.27 0.00 0.62
H 1.40 -1.00 1.42 -0.32 0.31 0.08
H 0.70 1.57 0.62 0.15 1.06 0.56
H 0.51 1.66 -2.20 -0.06 0.12 -0.13
H 2.52 -1.04 -0.26 -0.27 0.33 -0.24